Isomers (calculated, isolated molecules, 298.15 K)

**C9H11NO2 (±0.2 kcal/mol)**

isomer: relative enthalpy (kcal/mol)
COc1ccc(/C=[N+](/C)[O-])cc1: 0.0
COc1ccc(/C=[N+](\C)[O-])cc1: 6.3

**C8H13FOS (±0.2 kcal/mol)**

C[S@@](=O)[C@@H]1C=CCC[C@H]1CF: 0.6
C[S@@](=O)[C@H]1C=CCC[C@H]1CF: 0.3
C[S@@](=O)[C@@H]1C=CCC[C@@H]1CF: 1.0
C[S@@](=O)[C@H]1C=CCC[C@@H]1CF: 0.0

**C16H17F (±0.7 kcal/mol)**

C=C[C@@H](C#CC)C[C@@H](C=C)c1ccc(F)cc1: 27.4
C#CC[C@@H](C=C)C[C@@H](C=C)c1ccc(F)cc1: 30.9
Fc1ccc([C@H]2C=C[C@@H](C3CCC3)C=C2)cc1: 0.0